Computed positions (Å) and forces (eV/Å, ±0.009), a distorted molecule. Atoms in the order of the SMILES, hydrogens last

S=C(CC1CCC1)OCc1ccc(Cl)cc1

Energy above the relaxed shape: 2.404 eV

31
positions, forces
S 1.219 1.280 2.476 0.211 -0.404 -1.013
C 1.718 0.721 0.969 -0.686 1.338 2.777
C 1.990 1.691 -0.101 2.189 0.773 -2.284
C 0.725 2.193 -0.764 -0.214 -4.792 -1.281
C 0.650 2.747 -2.116 4.423 4.646 -1.743
C -0.529 2.076 -2.588 -1.604 -1.695 3.138
C -0.131 1.028 -1.471 -1.122 -0.658 0.681
O 1.892 -0.538 0.669 -0.284 0.187 -1.457
C 1.377 -1.549 1.549 2.897 -0.830 0.505
C -0.043 -1.857 1.321 0.005 1.954 3.960
C -0.401 -2.409 0.156 -1.199 -0.919 -1.607
C -1.698 -2.683 -0.047 -6.297 -0.479 -2.190
C -2.787 -2.322 0.932 2.160 -2.245 -4.947
Cl -4.428 -2.646 0.645 -0.446 -0.227 -0.418
C -2.403 -1.765 2.032 3.443 1.834 4.386
C -1.015 -1.522 2.305 1.048 0.029 -0.400
H 2.653 1.175 -0.876 -0.993 0.517 0.702
H 2.596 2.581 0.196 -0.467 -0.856 0.479
H 0.070 2.631 -0.122 -1.516 1.514 2.082
H 0.644 3.841 -2.136 -0.003 0.179 -0.213
H 1.596 2.490 -2.665 -0.915 -0.099 0.179
H -1.458 2.561 -2.293 0.045 0.150 -0.110
H -0.595 1.710 -3.540 -0.049 -0.729 -2.441
H 0.444 0.204 -1.879 0.646 0.202 -0.144
H -0.902 0.512 -0.880 -0.089 0.447 -0.070
H 2.075 -2.388 1.258 -1.079 0.478 0.432
H 1.690 -1.209 2.546 -0.735 -0.398 -0.025
H 0.247 -2.635 -0.641 1.076 -0.145 -0.580
H -2.182 -3.045 -1.097 1.677 0.623 2.576
H -3.009 -1.546 2.858 -1.322 0.350 0.667
H -0.652 -1.054 3.285 -0.800 -0.748 -1.644